# Heats of reaction, calculated (gas phase, 298.15 K, ±2 kJ/mol)

reaction	type	ΔH (kJ/mol)	Gibbs energy of reaction (kJ/mol)	log10 K
ClC1CCCCC1c1ccccc1 + hydrogen chloride, Cl → phenylcyclohexane, c1ccc(C2CCCCC2)cc1 + chlorine, ClCl	reverse of the chlorination of a saturated carbon	133	131	-22.9
O=[N+]([O-])c1ccccc1C1CCCCC1 + water, O → phenylcyclohexane, c1ccc(C2CCCCC2)cc1 + nitric acid, O[N+](=O)[O-]	reverse of the nitration of the aromatic ring with nitric acid	117	110	-19.3
CC(C)C1CCC(c2ccco2)CC1 → c1coc(C2CCC(C3CC3)CC2)c1 + hydrogen, [H][H]	reverse of the opening of the three-membered ring with hydrogen	149	115	-20.2
Clc1ccc(C2CCC(C3CC3)CC2)o1 + hydrogen chloride, Cl → c1coc(C2CCC(C3CC3)CC2)c1 + chlorine, ClCl	reverse of the chlorination of the aromatic ring	113	110	-19.2
O=[N+]([O-])c1ccc(C2CCCCC2)o1 + water, O → (2-furyl)cyclohexane, c1coc(C2CCCCC2)c1 + nitric acid, O[N+](=O)[O-]	reverse of the nitration of the aromatic ring with nitric acid	113	107	-18.7
O=[N+]([O-])c1coc(C2CCCCC2)c1 + water, O → (2-furyl)cyclohexane, c1coc(C2CCCCC2)c1 + nitric acid, O[N+](=O)[O-]	reverse of the nitration of the aromatic ring with nitric acid	119	113	-19.8
ClC1CCOC1Br + hydrogen chloride, Cl → BrC1CCCO1 + chlorine, ClCl	reverse of the chlorination of a saturated carbon	122	120	-21.0
ClC1CCCO1 + hydrogen bromide, Br → BrC1CCCO1 + hydrogen chloride, Cl	reverse of the exchange of bromine for chlorine	-7	-7	1.2
C#CC1CC(Cl)CO1 + hydrogen chloride, Cl → C#CC1CCCO1 + chlorine, ClCl	reverse of the chlorination of a saturated carbon	123	120	-21.0
C#CC1OCCC1Cl + hydrogen chloride, Cl → C#CC1CCCO1 + chlorine, ClCl	reverse of the chlorination of a saturated carbon	124	121	-21.1
acetylene, C#C + CCC1CCCO1 → C#CCC1CCCO1 + methane, C	reverse of the exchange of groups with methane	-30	-30	5.3
C=CCC1CCCO1 → C#CCC1CCCO1 + hydrogen, [H][H]	reverse of the hydrogenation of the C#C bond to C=C	167	128	-22.5
CCCCC1CCCO1 → C1CC(C2CCCO2)C1 + hydrogen, [H][H]	reverse of the opening of the four-membered ring with hydrogen	140	113	-19.7
CCC(C)C1CCCO1 → C1CC(C2CCCO2)C1 + hydrogen, [H][H]	reverse of the opening of the four-membered ring with hydrogen	144	114	-20.0